# Calculated enthalpies of isomers of C7H12O2 (isolated molecules, 298.15 K, ±1.7 kJ/mol)

isomer: ΔH relative to the lowest isomer listed (kJ/mol)
O=C(O)CCCC1CC1: 24.2
CC(=O)OCCC1CC1: 56.4
C=CCCCCC(=O)O: 0.0
CC(=O)CCC[C@H]1CO1: 115.0
C=CCCCC(=O)OC: 41.1